A distorted molecule, calculated positions (Å) and forces (eV/Å, ±0.009). Atoms in the order of the SMILES, hydrogens last

C[Si](C)(C)/C(CN)=N/O:

Energy above the relaxed shape: 2.493 eV

atom x y z Fx Fy Fz
C1 -0.701 -1.587 -1.394 6.251 0.143 -0.289
Si2 0.508 -0.101 -0.867 -0.644 -1.749 -1.203
C3 2.193 -0.884 -0.665 0.660 4.538 2.983
C4 0.505 1.228 -2.170 -6.805 -8.558 -3.811
C5 -0.130 0.511 0.752 -0.156 2.295 -0.167
C6 -0.331 -0.328 1.914 -1.403 -0.783 3.366
N7 -1.832 -0.541 2.339 3.092 -3.956 -2.513
N8 -0.395 1.789 0.805 1.185 -1.096 -2.822
O9 -0.902 2.184 1.959 -0.869 3.223 2.410
H10 -0.291 -2.046 -2.315 -0.637 0.387 0.305
H11 -1.578 -1.168 -1.440 -5.055 1.832 -0.843
H12 -0.672 -2.312 -0.639 -0.019 -1.128 1.172
H13 2.224 -1.547 0.163 0.007 -0.886 0.604
H14 2.651 -1.254 -1.487 1.050 -1.480 -2.657
H15 2.950 0.005 -0.330 -1.667 -1.806 -0.629
H16 0.870 0.712 -3.139 -0.549 1.006 1.378
H17 -0.555 1.620 -2.347 1.325 -0.751 0.142
H18 1.008 1.950 -1.953 6.116 8.259 2.358
H19 0.112 0.104 2.886 -0.251 -0.539 -1.694
H20 0.138 -1.300 1.702 -0.471 0.071 0.530
H21 -2.251 0.296 2.510 -1.209 2.919 0.272
H22 -2.260 -0.988 1.497 0.095 0.697 1.142
H23 -0.905 3.207 1.917 -0.046 -2.636 -0.034